# Bond lengths and angles of O=C[C@@H]1CCCCC[C@H](OC(F)(F)F)C1, computed (isolated molecules, atoms numbered as in the SMILES, hydrogens last)

| bond | length (Å) |
| --- | --- |
| O1=C2 | 1.205 |
| C2-C3 | 1.514 |
| C3-C4 | 1.539 |
| C4-C5 | 1.523 |
| C5-C6 | 1.525 |
| C6-C7 | 1.534 |
| C7-C8 | 1.535 |
| C8-C9 | 1.522 |
| C9-O10 | 1.457 |
| O10-C11 | 1.330 |
| C11-F12 | 1.341 |
| C11-F13 | 1.344 |
| C11-F14 | 1.322 |
| C9-C15 | 1.520 |
| C15-C3 | 1.528 |

| angle | value (degrees) |
| --- | --- |
| O1-C2-C3 | 125.7 |
| C2-C3-C4 | 106.8 |
| C2-C3-C15 | 112.1 |
| C4-C3-C15 | 114.7 |
| C3-C4-C5 | 115.8 |
| C4-C5-C6 | 116.8 |
| C5-C6-C7 | 117.2 |
| C6-C7-C8 | 115.3 |
| C7-C8-C9 | 114.8 |
| C8-C9-O10 | 106.3 |
| C8-C9-C15 | 118.9 |
| O10-C9-C15 | 105.7 |
| C9-O10-C11 | 115.5 |
| O10-C11-F12 | 112.9 |